**Bond dissociation enthalpies, calculated (isolated molecules, 298.15 K, from a machine-learned potential, ±0.017 eV)**

**CC=NCCl**

bond: radicals formed | bond dissociation enthalpy (eV)
- C-C: [CH3] (methyl radical) + [CH]=NCCl | 4.019
- C-N: CC=[N] + [CH2]Cl | 3.149
- C-Cl: [CH2]N=CC + [Cl] (chlorine atom) | 3.119
- C-H: [CH2]C=NCCl + [H] (hydrogen atom) | 3.839
- C-H: C[C]=NCCl + [H] (hydrogen atom) | 4.238
- C-H: CC=N[CH]Cl + [H] (hydrogen atom) | 3.706

**COc1ncsc1C**

- C-O: [CH3] (methyl radical) + Cc1scnc1[O] | 2.567
- C-O: C[O] (methoxy radical) + Cc1[c]ncs1 | 4.538
- C-C: COc1[c]scn1 + [CH3] (methyl radical) | 4.791
- C-H: [CH2]Oc1ncsc1C + [H] (hydrogen atom) | 4.248
- C-H: COc1n[c]sc1C + [H] (hydrogen atom) | 4.845
- C-H: [CH2]c1scnc1OC + [H] (hydrogen atom) | 3.707

**CSC=CO**

- C-S: [CH3] (methyl radical) + OC=C[S] | 2.594
- C-S: C[S] + [CH]=CO | 3.861
- C-O: [CH]=CSC + [OH] (hydroxyl radical) | 4.879
- C-H: [CH2]SC=CO + [H] (hydrogen atom) | 4.120
- C-H: CS[C]=CO + [H] (hydrogen atom) | 4.576
- C-H: CSC=[C]O + [H] (hydrogen atom) | 4.897
- O-H: CSC=C[O] + [H] (hydrogen atom) | 3.407